Computed reaction enthalpies from bond strengths (isolated molecules, 298.15 K, bond dissociation enthalpies in kJ/mol, machine-learned potential, ±2 kJ/mol)

O=C(O)CCC(=O)S + chloromethane, CCl → propionic acid, CCC(=O)O + O=C(S)CCl: ΔH 13 kJ/mol
  broken: C-C in O=C(O)CCC(=O)S 344, C-Cl in chloromethane, CCl 350
  formed: C-C in propionic acid, CCC(=O)O 363, C-Cl in O=C(S)CCl 318

O=CCC(S)CF + chloromethane, CCl → methane, C + O=CCC(S)(Cl)CF: ΔH -14 kJ/mol
  broken: H-C in O=CCC(S)CF 391, C-Cl in chloromethane, CCl 350
  formed: H-C in methane, C 438, C-Cl in O=CCC(S)(Cl)CF 317

COc1ccsc1 + bromine, BrBr → COc1cscc1Br + hydrogen bromide, Br: ΔH -37 kJ/mol
  broken: C-H in COc1ccsc1 488, Br-Br in bromine, BrBr 192
  formed: C-Br in COc1cscc1Br 352, H-Br in hydrogen bromide, Br 365

O=C(O)N(CO)C(F)F + water, O → OCO + O=C(O)NC(F)F: ΔH 16 kJ/mol
  broken: C-N in O=C(O)N(CO)C(F)F 412, O-H in water, O 496
  formed: C-O in OCO 413, N-H in O=C(O)NC(F)F 479